Geometry (computed, gas phase, Å, at the energy minimum)

34
C14H18OS
H -3.7259 2.3529 -0.7081
C 3.1242 -0.9837 2.3434
H 4.5268 0.8296 -0.7438
H 1.8044 -1.1587 -2.3440
H 3.3212 -1.9951 2.0113
H 1.9417 -1.5874 0.1002
H 0.0037 -1.1653 2.1444
C 3.4237 0.2847 -2.6581
C -3.7628 0.5113 0.4063
C 2.3210 0.3059 -0.8160
C -4.3198 1.6142 -0.1908
C 1.7479 -0.5244 0.3067
C -1.8219 -0.8733 1.0904
C -6.2298 0.6147 0.6471
C 3.8128 0.1297 -1.1707
H 3.5748 -0.6702 3.2738
C -0.3665 -1.1974 1.1122
S -4.9878 -0.4599 1.1380
H -2.4553 -1.5483 1.6574
O 0.3456 -0.2917 0.3022
H 3.9338 -0.3424 -3.3849
H 3.4919 1.3240 -2.9757
H -6.3485 2.4655 -0.4522
H 2.0882 1.3579 -0.6369
C 1.9747 -0.0838 -2.2688
H -1.6935 0.8286 -0.1096
C -2.3514 0.1685 0.4414
H 2.1650 0.8481 1.9710
H -7.2554 0.4042 0.8980
H 1.1573 0.4402 -2.7565
H -0.2096 -2.2239 0.7520
C -5.7324 1.6755 -0.0524
C 2.3609 -0.1620 1.6257
H 4.1408 -0.8879 -0.9530

Structure: C=C[C@@H](OC/C=C/c1cccs1)C1CCC1

34
C14H18OS
H -2.2338 2.0967 3.0735
H -2.7553 0.4141 -2.7783
H 2.5195 -1.1997 -0.2702
H -2.2876 0.3439 1.2807
C -2.3254 -1.2776 -4.0466
H 2.3838 -0.0957 2.5522
C 1.1405 -2.7189 -0.8441
C -0.1947 2.3877 2.3329
C 3.2809 1.3432 1.3107
C -0.1716 0.9171 1.8628
H 3.1909 1.9789 0.4389
H 0.2856 3.0334 1.5962
C -0.7592 -2.2456 -2.3855
H 1.2566 -0.6572 -1.3910
H -0.2514 0.2359 2.7124
H 0.9963 1.1161 0.0844
O 0.6622 -0.8643 0.5741
C -1.5576 1.1472 1.2214
H -2.2001 3.2597 1.7369
H -1.1201 -0.6444 -0.9941
C 0.9632 0.4688 0.9738
C -1.3192 -1.0613 -1.9698
H -2.9288 -1.0964 -4.9195
H 1.7419 -3.4795 -0.3638
C 1.4605 -1.2958 -0.5237
C -2.2121 -0.5070 -2.9232
S -1.3520 -2.6794 -3.9471
H 0.2069 2.6162 3.3170
H 0.0851 -4.1786 -1.8926
C 0.1820 -3.1178 -1.6935
H -1.4481 1.4566 0.1803
H 4.2071 1.3896 1.8652
C -1.7289 2.3708 2.1487
C 2.2826 0.5434 1.6809

Structure: C=C[C@@H](OC/C=C\c1cccs1)C1CCC1

32
C12H17OPS
H 1.0427 -1.5589 -3.9834
H -1.2180 1.7754 6.0869
S -1.0182 2.0888 3.6777
H 0.5792 -3.1214 -3.3069
C 1.8665 0.8820 -2.3937
C -0.8534 0.5981 1.3148
H 1.9792 1.9619 -4.1939
H -0.7700 -0.3890 0.8789
H -0.4670 -1.7049 -3.0563
C -1.1529 1.2352 5.1579
C -1.0479 -0.4627 3.5919
H -1.6954 1.7832 -1.4463
C -0.9676 0.6276 2.7617
H -0.0379 2.3593 -1.3424
H 0.7007 -2.2149 0.6302
C -0.8425 1.6606 0.5039
O -0.3195 0.3139 -1.4747
H -1.0331 -1.4763 3.2190
C -0.7236 1.5840 -0.9892
C 1.3508 1.4378 -3.4890
H 0.2908 1.3808 -3.6961
P 1.5112 -1.6983 -1.6042
H -0.9417 2.6614 0.9139
C -1.1564 -0.1157 4.9647
C 0.3754 -2.4614 -0.3805
H 0.4285 -3.5442 -0.4925
C 0.5644 -2.0454 -3.1356
H 1.4297 0.3682 -0.3729
H -0.6541 -2.1368 -0.5280
C 1.0799 0.1030 -1.3791
H 2.9323 0.9398 -2.2050
H -1.2319 -0.8312 5.7684

Structure: C=C[C@@H](OC/C=C/c1cccs1)P(C)C

30
C11H14O3S2
C 0.8078 5.3509 -0.2397
H -0.5508 -0.5518 2.0500
C -0.2100 1.7836 0.9388
H -0.8653 5.7405 -1.5470
O 2.7026 -2.7248 0.3437
S 1.3915 -2.6045 0.9152
C -0.0627 3.1119 0.3632
O 1.2374 -2.0902 2.2480
H -2.2316 -0.6832 1.5018
H 1.1106 -4.8099 1.5323
C -0.3731 5.0619 -0.8680
C 0.4028 -1.5582 -0.1950
O -0.9185 -1.5259 0.2477
C 0.5789 -4.1684 0.8338
C -0.5540 -2.3818 -2.3391
H 0.4696 1.5267 1.7455
H -1.7822 1.0746 -0.2764
H -0.4554 -4.0377 1.1368
H 1.4022 6.2449 -0.3183
C 0.5048 -2.0633 -1.5987
H 0.8989 -0.5837 -0.1042
H -0.4286 -2.7399 -3.3500
H 0.6521 -4.5536 -0.1784
C -1.1084 0.8696 0.5481
H -1.5557 -2.2831 -1.9487
C -0.8729 3.7829 -0.5217
H -1.7994 3.3769 -0.8987
C -1.2113 -0.4730 1.1870
H 1.5125 -2.1622 -1.9796
S 1.3083 4.0704 0.7716

Structure: C=C[C@@H](OC/C=C/c1cccs1)S(C)(=O)=O

30
C11H14O3S2
H -0.8165 0.5815 0.0227
H 1.6044 -0.4188 3.7119
H -2.6600 0.0388 -1.2574
H 1.3927 0.1682 -2.0156
O 0.7448 -2.8751 3.1070
S -2.2537 3.0904 -3.1155
H -4.5914 3.6389 -2.7064
H 3.2511 -2.3856 1.9783
C -0.0901 -0.0963 -0.4360
H 3.2959 1.2572 3.1542
O 1.0650 -0.1944 0.4072
C -1.7173 1.6129 -2.4043
C 0.3780 0.4326 -1.7471
H 2.7619 1.2081 1.3777
S 0.9084 -2.4681 1.7408
H 2.7262 -2.3238 0.2625
C -0.3355 1.1908 -2.5903
C 2.6488 0.8521 2.3907
C 0.7943 -0.6521 1.6936
C 2.5687 -2.7831 1.2337
O 0.0285 -2.9840 0.7294
H -4.8848 1.4222 -1.3285
C -3.8382 2.8962 -2.5065
H -0.5459 -1.0838 -0.5382
H 0.1493 1.5327 -3.4963
C 1.7266 -0.0559 2.7001
H -0.2497 -0.4799 1.9862
C -2.7511 1.0031 -1.7328
C -3.9626 1.7401 -1.7891
H 2.6522 -3.8652 1.1681

Structure: C=C[C@@H](OC/C=C\c1cccs1)S(C)(=O)=O

34
C16H16OS
C -1.1181 2.6369 0.3097
C 0.6644 -1.6009 -1.4576
H 1.0722 -0.1218 1.8827
H -0.9859 -0.3439 -1.8146
C -1.4601 -0.9834 1.4068
H -1.1676 -3.0200 -0.2886
H -2.4407 -2.4204 -1.3669
C 0.2057 2.9104 0.6416
O -2.3224 -1.4299 0.3631
H -2.7903 -1.9678 2.8317
H -1.9027 0.9142 3.4049
H 4.8469 -0.2091 -3.0803
C 0.9919 1.9171 1.2141
H 3.4017 -2.1233 -1.9850
H -2.9978 -0.1598 4.4388
H -1.7326 3.4051 -0.1386
C -2.3976 -0.0362 3.5491
C -0.8685 0.3766 1.1217
H 0.6230 3.8885 0.4479
C 0.4544 0.6558 1.4508
H 3.3971 1.9386 -3.5109
C -0.6316 -1.2751 -1.3849
S 1.4367 0.8278 -2.5861
C 3.0199 -1.1497 -2.2545
C -2.2782 -1.0268 2.6684
C 1.7089 -0.7909 -2.0577
C 3.7982 -0.1197 -2.8444
H 2.0241 2.1184 1.4647
C -1.6476 -2.1171 -0.6842
H -2.6803 1.1568 0.2930
H 1.0002 -2.5351 -1.0176
H -0.6352 -1.7022 1.5106
C -1.6540 1.3775 0.5528
C 3.0658 1.0091 -3.0803

Structure: C=C[C@@H](OC/C=C/c1cccs1)c1ccccc1